Relaxed molecules: calculated positions (Å); atoms in the order of the SMILES, hydrogens last

atom  x (Å)   y (Å)   z (Å)
N1    1.102   1.336   0.564
C2    0.537   0.118   1.022
N3    -0.929  -0.118  0.952
C4    0.001   -0.890  0.098
C5    -0.170  -0.626  -1.381
O6    -0.754  0.638   -1.623
H7    0.666   1.629   -0.301
H8    0.985   2.069   1.249
H9    1.017   -0.256  1.917
H10   -1.254  -0.669  1.738
H11   0.170   -1.930  0.351
H12   -0.791  -1.420  -1.809
H13   0.796   -0.645  -1.883
H14   -1.378  0.766   -0.894

Bonds of each atom but hydrogen, with their lengths:
N1: C2 1.419, H7 1.012, H8 1.010
C2: N1 1.419, N3 1.487, C4 1.469, H9 1.082
N3: C2 1.487, C4 1.480, H10 1.013
C4: C2 1.469, N3 1.480, C5 1.512, H11 1.084
C5: C4 1.512, O6 1.413, H12 1.095, H13 1.089
O6: C5 1.413, H14 0.968

SMILES: N[C@H]1N[C@H]1CO

---

atom  x (Å)   y (Å)   z (Å)
O1    -1.818  0.376   0.074
C2    -1.150  0.499   -0.922
O3    -1.658  0.950   -2.086
C4    0.289   0.196   -1.069
C5    1.081   -0.240  -0.078
C6    0.676   -0.490  1.296
N7    1.607   -0.903  2.070
F8    1.073   -1.097  3.348
H9    -2.593  1.126   -1.924
H10   0.704   0.350   -2.054
H11   2.125   -0.430  -0.291
H12   -0.339  -0.339  1.635

Bonds of each atom but hydrogen, with their lengths:
O1: C2 1.206
C2: O1 1.206, O3 1.348, C4 1.478
O3: C2 1.348, H9 0.965
C4: C2 1.478, C5 1.341, H10 1.080
C5: C4 1.341, C6 1.454, H11 1.082
C6: C5 1.454, N7 1.279, H12 1.081
N7: C6 1.279, F8 1.399
F8: N7 1.399

Double bonds: O1=C2, C4=C5, C6=N7

C4=C5 Z: C2 and C6 on the same side
C6=N7 E: C5 and F8 on opposite sides

SMILES: O=C(O)/C=C\C=N\F

---

atom  x (Å)   y (Å)   z (Å)
N1    0.088   -1.543  3.632
C2    -0.088  -0.519  3.128
C3    -0.281  0.767   2.457
C4    -0.342  0.605   0.969
C5    0.394   -0.277  0.136
C6    -0.026  0.021   -1.123
B7    0.308   -0.500  -2.568
O8    1.195   -1.500  -2.783
O9    -0.288  0.047   -3.649
O10   -0.948  1.013   -1.045
N11   -1.144  1.370   0.275
H12   -1.200  1.231   2.810
H13   0.547   1.422   2.729
H14   1.106   -1.020  0.448
H15   1.584   -1.863  -1.989
H16   -0.906  0.745   -3.424

Bonds of each atom but hydrogen, with their lengths:
N1: C2 1.155
C2: N1 1.155, C3 1.463
C3: C2 1.463, C4 1.498, H12 1.088, H13 1.090
C4: C3 1.498, C5 1.419, N11 1.308
C5: C4 1.419, C6 1.360, H14 1.075
C6: C5 1.360, B7 1.572, O10 1.357
B7: C6 1.572, O8 1.354, O9 1.350
O8: B7 1.354, H15 0.956
O9: B7 1.350, H16 0.959
O10: C6 1.357, N11 1.381
N11: C4 1.308, O10 1.381

Triple bond: N1#C2
Aromatic bonds: C4:C5, C4:N11, C5:C6, C6:O10, O10:N11

SMILES: N#CCc1cc(B(O)O)on1

---

atom  x (Å)   y (Å)   z (Å)
O1    0.994   -1.677  -0.050
C2    0.354   -0.673  0.147
C3    0.804   0.526   0.877
C4    2.033   0.565   1.391
C5    2.593   1.720   2.155
O6    1.685   2.778   2.361
O7    -0.913  -0.520  -0.297
C8    -1.400  -1.641  -1.017
O9    -2.709  -1.329  -1.418
C10   -2.826  -0.754  -2.631
F11   -2.096  0.352   -2.749
F12   -4.094  -0.452  -2.816
F13   -2.440  -1.577  -3.611
H14   0.116   1.354   0.960
H15   2.681   -0.294  1.254
H16   3.001   1.354   3.103
H17   3.432   2.140   1.598
H18   1.010   2.482   2.975
H19   -1.468  -2.503  -0.364
H20   -0.755  -1.853  -1.867

Bonds of each atom but hydrogen, with their lengths:
O1: C2 1.207
C2: O1 1.207, C3 1.474, O7 1.351
C3: C2 1.474, C4 1.333, H14 1.080
C4: C3 1.333, C5 1.494, H15 1.085
C5: C4 1.494, O6 1.409, H16 1.095, H17 1.091
O6: C5 1.409, H18 0.959
O7: C2 1.351, C8 1.419
C8: O7 1.419, O9 1.404, H19 1.084, H20 1.088
O9: C8 1.404, C10 1.347
C10: O9 1.347, F11 1.330, F12 1.317, F13 1.337
F11: C10 1.330
F12: C10 1.317
F13: C10 1.337

Double bonds: O1=C2, C3=C4

C3=C4 E: C2 and C5 on opposite sides

SMILES: O=C(/C=C/CO)OCOC(F)(F)F